## Tautomers (calculated, isolated molecules, 298.15 K, machine-learned potential, ±0.5 kcal/mol)

tautomer A                  tautomer B              ΔH (A to B) (kcal/mol)  ΔG (A to B) (kcal/mol)  B at equilibrium (%)
N=C1Cc2ccc(F)cc2O1          Nc1cc2ccc(F)cc2o1       -0.2                    -0.3                    61
Nc1cc2c(o1)CC(=S)C=C2       Nc1cc2ccc(S)cc2o1       -23.0                   -23.3                   >99
N=C1Cc2ccc(S)cc2O1          Nc1cc2ccc(S)cc2o1       -0.4                    -0.6                    74
N=C1CC2=C(CC(=S)C=C2)O1     Nc1cc2ccc(S)cc2o1       -24.5                   -25.0                   >99
N=C1C=c2oc(C(=O)O)cc2=CC1   Nc1ccc2cc(C(=O)O)oc2c1  -32.2                   -31.5                   >99
N=C1C=Cc2cc(C(=O)O)oc2C1    Nc1ccc2cc(C(=O)O)oc2c1  -22.3                   -21.8                   >99
N=C1C=Cc2cc(=C(O)O)oc2=C1   Nc1ccc2cc(C(=O)O)oc2c1  -43.0                   -42.4                   >99
N=C1C=CC2=CC(C(=O)O)OC2=C1  Nc1ccc2cc(C(=O)O)oc2c1  -28.2                   -28.2                   >99
N=C1Cc2ccc(N)cc2O1          Nc1ccc2cc(N)oc2c1       1.1                     0.9                     18